Molecules in contact, calculated (isolated molecules, best geometry found, against the relaxed molecules far apart, from a machine-learned potential, ±0.004 eV):

| pair | binding energy (eV) |
| --- | --- |
| C=CC(C)C with C#C (acetylene) | 0.089 |
| C[SiH2]S(C)(=O)=O with CC (ethane) | 0.100 |
| CC/C=C/C#N with C#C (acetylene) | 0.146 |
| c1ccsc1 (thiophene) with C1CO1 (ethylene oxide) | 0.161 |
| CS (methanethiol) with ClCl (chlorine) | 0.177 |
| CC=C=CCF with CN(C)C (trimethylamine) | 0.179 |
| P/C=C/CCl with COC (dimethyl ether) | 0.198 |
| O=CCl with c1ccncc1 (pyridine) | 0.226 |
| C=CC(=O)CCl with CC=O (acetaldehyde) | 0.252 |
| O=c1cccc[nH]1 (2-pyridone) with BrBr (bromine) | 0.360 |
| CC(=O)[C@@H]1C=N1 with c1cnc[nH]1 | 0.384 |
| F (hydrogen fluoride) with CC#N (acetonitrile) | 0.389 |

19
C=CC(C)C and C#C, binding energy 0.089 eV
C -1.48 -0.20 1.43
C -1.21 0.25 0.20
C -0.46 -0.51 -0.85
C -1.37 -0.76 -2.06
C 0.79 0.24 -1.28
H -2.04 0.40 2.14
H -1.16 -1.18 1.74
H -1.55 1.24 -0.09
H -0.17 -1.48 -0.42
H -2.26 -1.32 -1.77
H -1.68 0.18 -2.50
H -0.84 -1.33 -2.82
H 1.32 -0.31 -2.05
H 1.47 0.39 -0.44
H 0.53 1.22 -1.68
C 3.10 0.84 2.79
C 1.95 0.74 2.44
H 4.11 0.93 3.10
H 0.94 0.65 2.13

22
C[SiH2]S(C)(=O)=O and CC, binding energy 0.100 eV
C 0.73 2.40 -1.72
Si 0.59 0.56 -1.69
S 1.80 -0.02 0.06
C 1.79 -1.79 0.18
O 3.16 0.39 -0.21
O 1.13 0.50 1.24
H 1.77 2.69 -1.82
H 0.33 2.82 -0.80
H 0.17 2.81 -2.56
H 1.19 -0.12 -2.85
H -0.77 0.05 -1.45
H 2.23 -2.21 -0.72
H 2.41 -2.02 1.05
H 0.77 -2.13 0.33
C -2.37 0.24 1.40
C -1.96 -1.22 1.35
H -3.15 0.46 0.67
H -2.76 0.50 2.38
H -1.52 0.89 1.20
H -1.15 -1.42 2.04
H -1.62 -1.50 0.35
H -2.79 -1.88 1.59

17
CC/C=C/C#N and C#C, binding energy 0.146 eV
C -1.25 -0.11 -2.49
C -0.36 -0.78 -1.47
C -0.08 0.02 -0.23
C -0.56 1.24 0.01
C -0.25 1.93 1.23
N 0.01 2.48 2.21
H -1.40 -0.76 -3.35
H -2.24 0.11 -2.07
H -0.82 0.83 -2.85
H -0.79 -1.73 -1.16
H 0.61 -1.03 -1.92
H 0.56 -0.44 0.51
H -1.21 1.76 -0.68
C 1.73 -0.32 3.14
C 2.16 -1.44 2.99
H 1.35 0.66 3.26
H 2.53 -2.42 2.86